# Tautomeric equilibria (calculated, isolated molecules, 298.15 K, ±0.6 kcal/mol)

tautomer A,tautomer B,ΔH (A to B) (kcal/mol),ΔG (A to B) (kcal/mol)
CN(C)c1cccc(C(=O)NCO)c1,CN(C)c1cccc(C(O)=NCO)c1,13.9,14.0
CN(C)c1cccc(C(=O)NCS(C)(=O)=O)c1,CN(C)c1cccc(C(O)=NCS(C)(=O)=O)c1,11.1,11.7
CNC(=O)c1cccc(Br)c1,CN=C(O)c1cccc(Br)c1,13.3,14.0
CNC(=O)c1cccc(C#N)c1,CN=C(O)c1cccc(C#N)c1,13.0,13.6
CNC(=O)c1cccc(C(=O)OC)c1,CN=C(O)c1cccc(C(=O)OC)c1,13.8,14.5
CNC(=O)c1cccc(C(C)C)c1,CN=C(O)c1cccc(C(C)C)c1,13.7,14.2